## Computed conformers (isolated molecules, atoms numbered as in the SMILES, hydrogens last, machine-learned potential, ±0.004 eV)

### C#C[C@H]1CCN(C(C)C)C1

conformer: shape, ΔE (eV)
1: C5-N6-C7-C8 178°, 0.000
2: C5-N6-C7-C8 178°, 0.034
3: C5-N6-C7-C8 70°, 0.064
4: C5-N6-C7-C8 56°, 0.065
5: C5-N6-C7-C8 171°, 0.105

### C#C[C@H]1CCN(C=O)C1

1: C5-N6-C7-O8 6°, 0.000
2: C5-N6-C7-O8 -179°, 0.015

### C#C[C@H]1CCN(Cl)C1

1: differs in other angles, 0.000
2: differs in other angles, 0.033

### C#C[C@H]1CCN(F)C1

1: differs in other angles, 0.000
2: differs in other angles, 0.050
3: differs in other angles, 0.100